**Reaction energies (computed, isolated molecules, 298.15 K, ±3 kJ/mol)**

reaction,type,ΔH (kJ/mol),ΔG (kJ/mol)
CC(=O)OC(N)C(=O)O + ethanol (CCO) → CCOC(=O)C(N)OC(C)=O + water (O),reverse of the hydrolysis of the C(=O)-O bond,-21.9,-19.7
CCOC(=O)C(N)OC(=O)CCl + hydrogen chloride (Cl) → CCOC(=O)C(N)OC(C)=O + chlorine (ClCl),reverse of the chlorination of a saturated carbon,96.2,91.8
CC(=O)OC(C)N + CCOC=O → CCOC(=O)C(N)OC(C)=O + methane (C),reverse of the exchange of groups with methane,-16.4,-6.4
ethane (CC) + COC(=O)C(N)OC(C)=O → CCOC(=O)C(N)OC(C)=O + methane (C),reverse of the exchange of groups with methane,-23.9,-19.9
CC(=O)OC(N)C(=O)OC(C)Cl + hydrogen chloride (Cl) → CCOC(=O)C(N)OC(C)=O + chlorine (ClCl),reverse of the chlorination of a saturated carbon,122.9,118.9
acetic acid (CC(=O)O) + CCOC(=O)C(N)O → CCOC(=O)C(N)OC(C)=O + water (O),reverse of the hydrolysis of the C(=O)-O bond,-4.5,2.5
NC(S)C(=O)OCCCl + hydrogen chloride (Cl) → CCOC(=O)C(N)S + chlorine (ClCl),reverse of the chlorination of a saturated carbon,104.1,101.0
CC(N)S + CCOC=O → CCOC(=O)C(N)S + methane (C),reverse of the exchange of groups with methane,-30.8,-21.4
CC(Cl)OC(=O)C(N)S + hydrogen chloride (Cl) → CCOC(=O)C(N)S + chlorine (ClCl),reverse of the chlorination of a saturated carbon,125.5,121.9
ethanol (CCO) + NC(S)C(=O)O → CCOC(=O)C(N)S + water (O),reverse of the hydrolysis of the C(=O)-O bond,-23.1,-17.3
ethane (CC) + COC(=O)C(N)S → CCOC(=O)C(N)S + methane (C),reverse of the exchange of groups with methane,-24.0,-20.0
CS(=O)(=O)C(N)C(=O)OCCCl + hydrogen chloride (Cl) → CCOC(=O)C(N)S(C)(=O)=O + chlorine (ClCl),reverse of the chlorination of a saturated carbon,109.1,106.6
ethanol (CCO) + CS(=O)(=O)C(N)C(=O)O → CCOC(=O)C(N)S(C)(=O)=O + water (O),reverse of the hydrolysis of the C(=O)-O bond,-24.9,-19.1
ethyl acetate (CCOC(C)=O) + CS(=O)(=O)CN → CCOC(=O)C(N)S(C)(=O)=O + methane (C),reverse of the exchange of groups with methane,-7.9,7.4
CC(N)S(C)(=O)=O + CCOC=O → CCOC(=O)C(N)S(C)(=O)=O + methane (C),reverse of the exchange of groups with methane,-21.5,-10.4
CCOC(=O)C(N)S(=O)(=O)CCl + hydrogen chloride (Cl) → CCOC(=O)C(N)S(C)(=O)=O + chlorine (ClCl),reverse of the chlorination of a saturated carbon,94.7,91.9
ethanol (CCO) + CSC(N)C(=O)O → CCOC(=O)C(N)SC + water (O),reverse of the hydrolysis of the C(=O)-O bond,-22.8,-16.5
CCOC(=O)C(N)(Cl)SC + hydrogen chloride (Cl) → CCOC(=O)C(N)SC + chlorine (ClCl),reverse of the chlorination of a saturated carbon,118.5,114.9
CCOC(=O)C(N)S(C)=O + water (O) → CCOC(=O)C(N)SC + hydrogen peroxide (OO),reverse of the oxidation of the sulfur atom with hydrogen peroxide,219.8,212.4
CSC(N)C(=O)OC(C)Cl + hydrogen chloride (Cl) → CCOC(=O)C(N)SC + chlorine (ClCl),reverse of the chlorination of a saturated carbon,124.0,120.9
CCOC=O + CSC(C)N → CCOC(=O)C(N)SC + methane (C),reverse of the exchange of groups with methane,-33.2,-22.6
CC(N)N(C)C + O=COCBr → CN(C)C(N)C(=O)OCBr + methane (C),reverse of the exchange of groups with methane,-40.5,-28.9
CN(C)C(N)C(=O)O + OCBr → CN(C)C(N)C(=O)OCBr + water (O),reverse of the hydrolysis of the C(=O)-O bond,-1.9,5.4
CN(C)C(N)C(=O)OCN + hydrogen bromide (Br) → CN(C)C(N)C(=O)OCBr + ammonia (N),reverse of the exchange of bromine for amino,18.9,16.2
CN(CCl)C(N)C(=O)OCBr + hydrogen chloride (Cl) → CN(C)C(N)C(=O)OCBr + chlorine (ClCl),reverse of the chlorination of a saturated carbon,136.4,133.4
CC(=O)OCBr + CN(C)CN → CN(C)C(N)C(=O)OCBr + methane (C),reverse of the exchange of groups with methane,-17.0,-1.4
CN(C)C(N)C(=O)OCCl + hydrogen bromide (Br) → CN(C)C(N)C(=O)OCBr + hydrogen chloride (Cl),reverse of the exchange of bromine for chlorine,-2.0,-1.5
CN(C)C(N)C(=O)OC(Cl)Br + hydrogen chloride (Cl) → CN(C)C(N)C(=O)OCBr + chlorine (ClCl),reverse of the chlorination of a saturated carbon,105.1,102.7
CN(C)C(N)C(=O)OC(Cl)C#N + hydrogen chloride (Cl) → CN(C)C(N)C(=O)OCC#N + chlorine (ClCl),reverse of the chlorination of a saturated carbon,104.6,102.0
CN(CCl)C(N)C(=O)OCC#N + hydrogen chloride (Cl) → CN(C)C(N)C(=O)OCC#N + chlorine (ClCl),reverse of the chlorination of a saturated carbon,134.6,132.8
CN(C)C(N)C(=O)O + N#CCO → CN(C)C(N)C(=O)OCC#N + water (O),reverse of the hydrolysis of the C(=O)-O bond,-8.5,-1.4
acetonitrile (CC#N) + COC(=O)C(N)N(C)C → CN(C)C(N)C(=O)OCC#N + methane (C),reverse of the exchange of groups with methane,14.2,20.4
CN(C)C(N)C(=O)OCC(N)=O → CN(C)C(N)C(=O)OCC#N + water (O),reverse of the addition of water to the C≡N bond,94.4,45.4
CC(=O)OCC#N + CN(C)CN → CN(C)C(N)C(=O)OCC#N + methane (C),reverse of the exchange of groups with methane,-9.1,5.0
CCOC(=O)C(N)N(C)C + formic acid (O=CO) → CN(C)C(N)C(=O)OCC(=O)O + methane (C),reverse of the exchange of groups with methane,-27.2,-17.6
CNC(=O)COC(=O)C(N)N(C)C + water (O) → CN(C)C(N)C(=O)OCC(=O)O + methylamine (CN),reverse of the condensation of the acid with methylamine,29.6,25.8
CC(=O)OCC(=O)O + CN(C)CN → CN(C)C(N)C(=O)OCC(=O)O + methane (C),reverse of the exchange of groups with methane,-14.8,-0.1
CN(C)C(N)C(=O)O + O=C(O)CO → CN(C)C(N)C(=O)OCC(=O)O + water (O),reverse of the hydrolysis of the C(=O)-O bond,-10.0,-1.6
CN(C)C(N)C(=O)OC(Cl)C(=O)O + hydrogen chloride (Cl) → CN(C)C(N)C(=O)OCC(=O)O + chlorine (ClCl),reverse of the chlorination of a saturated carbon,94.2,93.5
COC(=O)C(N)N(C)C + carbon dioxide (O=C=O) → CN(C)C(N)C(=O)OCC(=O)O,reverse of the loss of carbon dioxide,29.4,76.5
CN(C)C(N)(Cl)C(=O)OCC(=O)O + hydrogen chloride (Cl) → CN(C)C(N)C(=O)OCC(=O)O + chlorine (ClCl),reverse of the chlorination of a saturated carbon,126.8,124.2
COC(=O)COC(=O)C(N)N(C)C + water (O) → CN(C)C(N)C(=O)OCC(=O)O + methanol (CO),reverse of the esterification with methanol,22.3,16.8
CN(C)C(N)C(=O)OCC(C)(C)CCl + hydrogen chloride (Cl) → CN(C)C(N)C(=O)OCC(C)(C)C + chlorine (ClCl),reverse of the chlorination of a saturated carbon,117.7,113.6
neopentane (CC(C)(C)C) + COC(=O)C(N)N(C)C → CN(C)C(N)C(=O)OCC(C)(C)C + methane (C),reverse of the exchange of groups with methane,-24.1,-19.4
isobutane (CC(C)C) + CCOC(=O)C(N)N(C)C → CN(C)C(N)C(=O)OCC(C)(C)C + methane (C),reverse of the exchange of groups with methane,-23.5,-14.8
CC(C)(C)CO + CN(C)C(N)C(=O)O → CN(C)C(N)C(=O)OCC(C)(C)C + water (O),reverse of the hydrolysis of the C(=O)-O bond,-23.7,-15.5
CN(C)C(N)C(=O)OC(Cl)C(C)(C)C + hydrogen chloride (Cl) → CN(C)C(N)C(=O)OCC(C)(C)C + chlorine (ClCl),reverse of the chlorination of a saturated carbon,124.7,121.1